**Enthalpies of isomers, computed (gas phase, 298.15 K)**

**C8H14O2Si (±0.9 kJ/mol)**

| isomer | enthalpy above the lowest of these (kJ/mol) |
| --- | --- |
| O=C([SiH3])/C=C/[C@@H](O)C1CCC1 | 0 |
| O=C([SiH3])/C=C\[C@@H](O)C1CCC1 | 7 |

**C7H11NO3 (±2 kJ/mol)**

| isomer | enthalpy above the lowest of these (kJ/mol) |
| --- | --- |
| CCOC(=O)/C=C\NC(C)=O | 0 |
| C=C[C@@H](N/C=C\O)C(=O)OC | 193 |
| CC(=O)CC/C(=N/O)[C@@H]1CO1 | 324 |

**C11H21N (±0.9 kJ/mol)**

| isomer | enthalpy above the lowest of these (kJ/mol) |
| --- | --- |
| CC(C)(C)[C@@]12CC[C@@H]1CCCN2 | 0 |
| CC(C)(C)[C@@]12CC[C@H]1CCCN2 | 85 |